Calculated effects of one substituent (gas phase, 298.15 K, machine-learned potential, ±0.6 kcal/mol):

Addition of hydrogen cyanide to the carbonyl group with C#N

substituent: molecule | product | reaction enthalpy (kcal/mol)
- hydroxy: COc1ccc(CC(=O)CO)cc1 | COc1ccc(CC(O)(C#N)CO)cc1 | -12.3
- cyclopropyl: COc1ccc(CC(=O)CC2CC2)cc1 | COc1ccc(CC(O)(C#N)CC2CC2)cc1 | -12.7
- H: COc1ccc(CC(C)=O)cc1 | COc1ccc(CC(C)(O)C#N)cc1 | -12.8
- hydroxymethyl: COc1ccc(CC(=O)CCO)cc1 | COc1ccc(CC(O)(C#N)CCO)cc1 | -11.6
- acetoxy: COc1ccc(CC(=O)COC(C)=O)cc1 | COc1ccc(CC(O)(C#N)COC(C)=O)cc1 | -13.2
- methyl: CCC(=O)Cc1ccc(OC)cc1 | CCC(O)(C#N)Cc1ccc(OC)cc1 | -12.8

Bond dissociation enthalpy

substituent: molecule | product | bond dissociation enthalpy (kcal/mol)
- methyl: CC(N)CN | C[C](N)CN + [H] | 90.3
- methoxycarbonyl: COC(=O)C(N)CN | COC(=O)[C](N)CN + [H] | 79.3
- hydroxy: NCC(N)O | NC[C](N)O + [H] | 93.0
- propynyl: CC#CC(N)CN | CC#C[C](N)CN + [H] | 80.9
- fluoromethyl: NCC(N)CF | NC[C](N)CF + [H] | 90.0
- propargyl: C#CCC(N)CN | C#CC[C](N)CN + [H] | 90.8
- 2-oxopropyl: CC(=O)CC(N)CN | CC(=O)C[C](N)CN + [H] | 91.0
- nitro: NCC(N)[N+](=O)[O-] | NC[C](N)[N+](=O)[O-] + [H] | 84.8
- H: NCCN | N[CH]CN + [H] | 90.8